**Bond dissociation enthalpy by substituent, computed (gas phase, 298.15 K, machine-learned potential, ±3 kJ/mol)**

substituent: molecule | product | bond dissociation enthalpy (kJ/mol)
methylthio: CSc1cccc(CCl)c1 | CSc1[c]c(CCl)ccc1 + [H] | 471
4-methoxyphenyl: COc1ccc(-c2cccc(CCl)c2)cc1 | COc1ccc(-c2[c]c(CCl)ccc2)cc1 + [H] | 472
4-methylphenyl: Cc1ccc(-c2cccc(CCl)c2)cc1 | Cc1ccc(-c2[c]c(CCl)ccc2)cc1 + [H] | 473
4-(trifluoromethyl)phenyl: FC(F)(F)c1ccc(-c2cccc(CCl)c2)cc1 | FC(F)(F)c1ccc(-c2[c]c(CCl)ccc2)cc1 + [H] | 473
H: ClCc1ccccc1 (chloromethylbenzene) | ClCc1[c]cccc1 + [H] | 473
chloromethyl: ClCc1cccc(CCl)c1 | ClCc1[c]c(CCl)ccc1 + [H] | 475
cyanomethyl: N#CCc1cccc(CCl)c1 | N#CCc1[c]c(CCl)ccc1 + [H] | 475
amino: Nc1cccc(CCl)c1 | Nc1[c]c(CCl)ccc1 + [H] | 476